**Conformers, computed (isolated molecules, atoms numbered as in the SMILES, hydrogens last, from a machine-learned potential, ±0.4 kJ/mol)**

CNS(=O)(=O)CC(=O)O:

| conformer | shape | ΔE (kJ/mol) |
| --- | --- | --- |
| 1 | C1-N2-S3-O4 179°; N2-S3-C6-C7 63°; S3-C6-C7-O8 -58°; C6-C7-O9-H16 -179° | 0.00 |
| 2 | C1-N2-S3-O4 -180°; N2-S3-C6-C7 73°; S3-C6-C7-O8 120°; C6-C7-O9-H16 179° | 6.61 |
| 3 | C1-N2-S3-O4 178°; N2-S3-C6-C7 56°; S3-C6-C7-O8 -133°; C6-C7-O9-H16 -8°; hydrogen bond O9-H···O4 1.89 Å | 6.72 |
| 4 | C1-N2-S3-O4 -177°; N2-S3-C6-C7 -64°; S3-C6-C7-O8 134°; C6-C7-O9-H16 10°; hydrogen bond O9-H···O5 1.86 Å | 7.69 |
| 5 | C1-N2-S3-O4 -47°; N2-S3-C6-C7 -63°; S3-C6-C7-O8 32°; C6-C7-O9-H16 -178°; hydrogen bond N2-H···O8 2.21 Å | 9.33 |

CC(C)(C)[C@H]1C[C@@H](NN)[C@H]2S[C@H](OC(F)(F)F)CC[C@H]21:

| conformer | shape | ΔE (kJ/mol) |
| --- | --- | --- |
| 1 | C1-C2-C5-C6 -171°; C6-C7-N8-N9 -153°; C7-N8-N9-H35 -64°; S11-C12-O13-C14 108°; C12-O13-C14-F15 -57°; C7 on C10 axial; O13 on C12 equatorial; C5 on C20 equatorial | 0.00 |
| 2 | C1-C2-C5-C6 72°; C6-C7-N8-N9 66°; C7-N8-N9-H35 -139°; S11-C12-O13-C14 109°; C12-O13-C14-F15 -56°; C7 on C10 axial; O13 on C12 equatorial; C5 on C20 equatorial | 3.23 |
| 3 | C1-C2-C5-C6 -55°; C6-C7-N8-N9 -73°; C7-N8-N9-H35 84°; S11-C12-O13-C14 96°; C12-O13-C14-F15 -57° | 3.85 |
| 4 | C1-C2-C5-C6 -47°; C6-C7-N8-N9 -152°; C7-N8-N9-H35 -128°; S11-C12-O13-C14 112°; C12-O13-C14-F15 63°; C7 on C10 axial; O13 on C12 equatorial; C5 on C20 equatorial | 4.89 |
| 5 | C1-C2-C5-C6 60°; C6-C7-N8-N9 -170°; C7-N8-N9-H35 -85°; S11-C12-O13-C14 135°; C12-O13-C14-F15 -63° | 6.74 |

CSC1(SC)Cc2nc[nH]c2S1:

| conformer | shape | ΔE (kJ/mol) |
| --- | --- | --- |
| 1 | C1-S2-C3-S4 53°; S2-C3-S4-C5 56° | 0.00 |
| 2 | C1-S2-C3-S4 -66°; S2-C3-S4-C5 179° | 2.27 |
| 3 | C1-S2-C3-S4 179°; S2-C3-S4-C5 -178° | 4.64 |
| 4 | C1-S2-C3-S4 -63°; S2-C3-S4-C5 -178° | 6.03 |
| 5 | C1-S2-C3-S4 -57°; S2-C3-S4-C5 97° | 15.83 |

C#C[C@H]1CCC[C@H]1C(F)(F)F:

| conformer | shape | ΔE (kJ/mol) |
| --- | --- | --- |
| 1 | C6-C7-C8-F9 174° | 0.00 |
| 2 | C6-C7-C8-F9 63° | 4.20 |

C1C[C@H]2SC[C@H]2S1:

| conformer | shape | ΔE (kJ/mol) |
| --- | --- | --- |
| 1 | differs in other angles | 0.00 |
| 2 | differs in other angles | 9.51 |

C[Si](C)(C)COCc1ccccc1:

| conformer | shape | ΔE (kJ/mol) |
| --- | --- | --- |
| 1 | C1-Si2-C5-O6 -180°; Si2-C5-O6-C7 174°; C5-O6-C7-C8 -69°; O6-C7-C8-C9 -43° | 0.00 |
| 2 | C1-Si2-C5-O6 -178°; Si2-C5-O6-C7 176°; C5-O6-C7-C8 -68°; O6-C7-C8-C9 131° | 0.10 |
| 3 | C1-Si2-C5-O6 58°; Si2-C5-O6-C7 172°; C5-O6-C7-C8 -69°; O6-C7-C8-C9 -46° | 0.11 |
| 4 | C1-Si2-C5-O6 -60°; Si2-C5-O6-C7 -179°; C5-O6-C7-C8 -177°; O6-C7-C8-C9 34° | 3.18 |